Bonds broken and formed, calculated (gas phase, 298.15 K, bond dissociation enthalpies in kJ/mol, from a machine-learned potential, ±2 kJ/mol)

CSCCC(C)CO + S → CSCCC(C)S + CO: ΔH 27 kJ/mol
  broken: C-C in CSCCC(C)CO 361, S-H in S 380
  formed: C-S in CSCCC(C)S 312, C-H in CO 402